Geometry, computed (isolated molecules, Å, at the energy minimum)

30
C8H18BNO2
C 1.248 0.086 0.976
C -1.206 0.296 1.444
H 1.381 0.778 1.807
H -1.413 2.214 -2.052
H 0.798 0.590 -1.906
H -1.795 0.529 -1.707
C -0.259 -1.165 -0.396
C -1.500 1.474 -1.257
H 0.195 3.365 -0.806
H -2.213 0.187 1.043
H 0.686 -3.069 0.202
O 0.700 -2.487 -2.398
H 1.175 2.554 0.413
C 1.383 -1.382 1.417
B 0.532 -1.272 -1.787
H -2.290 1.802 -0.572
C 0.179 2.615 -0.016
H 0.324 -3.210 -1.897
H -1.060 -0.488 2.185
H -0.519 2.958 0.758
H 1.995 0.326 0.217
H -1.142 1.250 1.967
H 2.376 -1.763 1.184
C -0.146 0.195 0.341
H -0.501 -2.473 1.334
H -1.309 -1.399 -0.605
O 1.046 -0.202 -2.429
N -0.203 1.337 -0.602
C 0.288 -2.159 0.652
H 1.249 -1.485 2.492

Structure: CN(C)[C@]1(C)CCC[C@@H]1B(O)O